Bond strengths (calculated, isolated molecules, 298.15 K, some bonds left out, from a machine-learned potential, ±0.5 kcal/mol)

COC(=O)C1CCC(OC(C)=O)C(Cl)C1:

bond,radicals formed,bond dissociation enthalpy (kcal/mol)
C-H,COC(=O)C1C[CH]C(OC(C)=O)C(Cl)C1 + [H] (hydrogen atom),100.7
C-O,COC(=O)C1CCC([O])C(Cl)C1 + C[C]=O (acetyl radical),100.6
C-O,C[O] (methoxy radical) + CC(=O)OC1CCC([C]=O)CC1Cl,100.6
C-H,COC(=O)C1[CH]CC(OC(C)=O)C(Cl)C1 + [H] (hydrogen atom),99.7
C-H,[CH2]OC(=O)C1CCC(OC(C)=O)C(Cl)C1 + [H] (hydrogen atom),99.5
C-H,COC(=O)C1[CH]C(Cl)C(OC(C)=O)CC1 + [H] (hydrogen atom),99.3
C-H,[CH2]C(=O)OC1CCC(C(=O)OC)CC1Cl + [H] (hydrogen atom),98.8
C-H,COC(=O)C1CCC(OC(C)=O)[C](Cl)C1 + [H] (hydrogen atom),98.8
C-H,COC(=O)C1CC[C](OC(C)=O)C(Cl)C1 + [H] (hydrogen atom),97.3
C-C,COC(=O)C1CCC(O[C]=O)C(Cl)C1 + [CH3] (methyl radical),94.7
C-C,CO[C]=O + CC(=O)OC1CC[CH]CC1Cl,93.0
C-H,COC(=O)[C]1CCC(OC(C)=O)C(Cl)C1 + [H] (hydrogen atom),91.9
C-O,COC(=O)C1CC[CH]C(Cl)C1 + CC([O])=O,91.1
C-O,[CH3] (methyl radical) + CC(=O)OC1CCC(C([O])=O)CC1Cl,88.2
C-Cl,COC(=O)C1C[CH]C(OC(C)=O)CC1 + [Cl] (chlorine atom),86.2

COC(=O)C1CCC(S)CC1C:

bond,radicals formed,bond dissociation enthalpy (kcal/mol)
C-H,[CH2]C1CC(S)CCC1C(=O)OC + [H] (hydrogen atom),102.1
C-O,C[O] (methoxy radical) + CC1CC(S)CCC1[C]=O,100.7
C-H,COC(=O)C1[CH]CC(S)CC1C + [H] (hydrogen atom),99.9
C-H,COC(=O)C1C[CH]C(S)CC1C + [H] (hydrogen atom),99.8
C-H,COC(=O)C1CCC(S)[CH]C1C + [H] (hydrogen atom),99.6
C-H,[CH2]OC(=O)C1CCC(S)CC1C + [H] (hydrogen atom),99.4
C-H,COC(=O)C1CCC(S)C[C]1C + [H] (hydrogen atom),97.9
C-H,COC(=O)C1CC[C](S)CC1C + [H] (hydrogen atom),93.4
C-C,CO[C]=O + CC1[CH]CCC(S)C1,93.1
C-H,COC(=O)[C]1CCC(S)CC1C + [H] (hydrogen atom),93.0
C-C,COC(=O)C1[CH]CC(S)CC1 + [CH3] (methyl radical),90.0
S-H,COC(=O)C1CCC([S])CC1C + [H] (hydrogen atom),87.8
C-O,[CH3] (methyl radical) + CC1CC(S)CCC1C([O])=O,87.6
C-S,COC(=O)C1CC[CH]CC1C + [SH] (sulfanyl radical),75.1

COC1CC(CO)CCC1Br:

bond,radicals formed,bond dissociation enthalpy (kcal/mol)
O-H,COC1CC(C[O])CCC1Br + [H] (hydrogen atom),104.7
C-H,COC1CC(CO)[CH]CC1Br + [H] (hydrogen atom),100.0
C-H,COC1[CH]C(CO)CCC1Br + [H] (hydrogen atom),99.9
C-H,COC1C[C](CO)CCC1Br + [H] (hydrogen atom),97.8
C-H,COC1CC(CO)CC[C]1Br + [H] (hydrogen atom),97.3
C-H,COC1CC(CO)C[CH]C1Br + [H] (hydrogen atom),96.1
C-H,[CH2]OC1CC(CO)CCC1Br + [H] (hydrogen atom),95.7
C-H,COC1CC([CH]O)CCC1Br + [H] (hydrogen atom),95.4
C-O,[CH2]C1CCC(Br)C(OC)C1 + [OH] (hydroxyl radical),94.4
C-C,COC1C[CH]CCC1Br + [CH2]O,86.3
C-O,[CH3] (methyl radical) + [O]C1CC(CO)CCC1Br,83.7
C-O,C[O] (methoxy radical) + OCC1C[CH]C(Br)CC1,82.9
C-Br,COC1[CH]CCC(CO)C1 + [Br] (bromine atom),71.7